Conformers (calculated, gas phase, atoms numbered as in the SMILES, hydrogens last, ±0.1 kcal/mol)

**CC[C@@H]1[C@H](F)CO[C@@]1(C)C=O**

conformer: shape | relative energy (kcal/mol)
1: C1-C2-C3-C4 -63°; O7-C8-C10-O11 134° | 0.00
2: C1-C2-C3-C4 -169°; O7-C8-C10-O11 124° | 0.73
3: C1-C2-C3-C4 -62°; O7-C8-C10-O11 13° | 2.38
4: C1-C2-C3-C4 55°; O7-C8-C10-O11 129° | 3.55
5: C1-C2-C3-C4 -81°; O7-C8-C10-O11 139° | 3.71

**CC[C@@H]1[C@H](F)CO[C@]1(C)C=O**

1: C1-C2-C3-C4 -66°; O7-C8-C10-O11 155° | 0.00
2: C1-C2-C3-C4 -175°; O7-C8-C10-O11 149° | 0.73
3: C1-C2-C3-C4 -65°; O7-C8-C10-O11 -3° | 2.17
4: C1-C2-C3-C4 -176°; O7-C8-C10-O11 -3° | 3.59
5: C1-C2-C3-C4 42°; O7-C8-C10-O11 151° | 3.72

**CC[C@@H]1[C@@H](F)[N@]1B(O)O**

1: C1-C2-C3-C4 -96°; C4-N6-B7-O8 -135°; N6-B7-O8-H17 -176°; N6-B7-O9-H18 175° | 0.00
2: C1-C2-C3-C4 155°; C4-N6-B7-O8 -140°; N6-B7-O8-H17 -176°; N6-B7-O9-H18 174° | 0.11
3: C1-C2-C3-C4 16°; C4-N6-B7-O8 -137°; N6-B7-O8-H17 -176°; N6-B7-O9-H18 175° | 0.53

**CC[C@@H]1[C@H](F)[N@@]1B(O)O**

1: C1-C2-C3-C4 144°; C4-N6-B7-O8 -62°; N6-B7-O8-H17 -3°; N6-B7-O9-H18 175° | 0.00
2: C1-C2-C3-C4 -90°; C4-N6-B7-O8 119°; N6-B7-O8-H17 175°; N6-B7-O9-H18 -3° | 0.17
3: C1-C2-C3-C4 144°; C4-N6-B7-O8 -48°; N6-B7-O8-H17 -175°; N6-B7-O9-H18 177° | 3.14
4: C1-C2-C3-C4 -89°; C4-N6-B7-O8 -50°; N6-B7-O8-H17 -176°; N6-B7-O9-H18 176° | 3.33

**CC[C@@H]1[C@H](F)[N@]1B(O)O**

1: C1-C2-C3-C4 -94°; C4-N6-B7-O8 -135°; N6-B7-O8-H17 -177°; N6-B7-O9-H18 -8° | 0.00
2: C1-C2-C3-C4 156°; C4-N6-B7-O8 -141°; N6-B7-O8-H17 -177°; N6-B7-O9-H18 -9° | 0.22
3: C1-C2-C3-C4 -93°; C4-N6-B7-O8 49°; N6-B7-O8-H17 177°; N6-B7-O9-H18 -175° | 3.42
4: C1-C2-C3-C4 156°; C4-N6-B7-O8 44°; N6-B7-O8-H17 177°; N6-B7-O9-H18 -174° | 3.75

**CC[C@@H]1[C@@H](N(C)C)CC[C@@](NN)(O[C@@H](C)NN)[C@@]1(Cl)CO**

1: C1-C2-C3-C4 56°; C3-C4-N5-C6 -163°; C9-C10-N11-N12 42°; C10-N11-N12-H40 -85°; C9-C10-O13-C14 -129°; C2 on C3 equatorial; N5 on C4 equatorial; N11 on C10 equatorial; O13 on C10 axial; Cl19 on C18 axial; C20 on C18 equatorial | 0.00
2: C1-C2-C3-C4 -110°; C3-C4-N5-C6 -157°; C9-C10-N11-N12 161°; C10-N11-N12-H40 90°; C9-C10-O13-C14 -48°; C2 on C3 equatorial; N5 on C4 equatorial; N11 on C10 equatorial; O13 on C10 axial; Cl19 on C18 axial; C20 on C18 equatorial; hydrogen bond N12-H···O21 2.06 Å | 1.42
3: C1-C2-C3-C4 -140°; C3-C4-N5-C6 76°; C9-C10-N11-N12 51°; C10-N11-N12-H40 -151°; C9-C10-O13-C14 -63°; hydrogen bond N11-H···O21 2.16 Å | 2.55
4: C1-C2-C3-C4 -102°; C3-C4-N5-C6 77°; C9-C10-N11-N12 -37°; C10-N11-N12-H40 -86°; C9-C10-O13-C14 -71°; C2 on C3 equatorial; N5 on C4 equatorial; N11 on C10 equatorial; O13 on C10 axial; Cl19 on C18 axial; C20 on C18 equatorial; hydrogen bond O21-H···O13 1.95 Å | 3.21
5: C1-C2-C3-C4 61°; C3-C4-N5-C6 -162°; C9-C10-N11-N12 -29°; C10-N11-N12-H40 -42°; C9-C10-O13-C14 -153°; C2 on C3 equatorial; N5 on C4 equatorial; N11 on C10 equatorial; O13 on C10 axial; Cl19 on C18 axial; C20 on C18 equatorial; hydrogen bond N11-H···O21 2.00 Å | 3.44